Calculated positions (Å) and forces (eV/Å, ±0.009), a distorted molecule. Atoms in the order of the SMILES, hydrogens last

# N#CC/C=C\[C@H](C=O)C1CCC1

Energy above the relaxed shape: 5.913 eV

atom x y z Fx Fy Fz
N1 -3.971 0.652 -2.876 10.196 1.132 1.979
C2 -2.693 0.855 -2.640 -11.188 -0.272 -2.565
C3 -1.410 1.466 -2.496 0.139 -7.969 7.283
C4 -0.368 0.099 -2.601 -0.087 6.338 10.001
C5 0.302 -0.187 -1.388 -0.995 -3.611 -8.861
C6 0.290 0.395 -0.136 -2.492 3.912 3.392
C7 1.176 1.635 -0.189 -1.498 3.948 0.933
O8 0.741 2.838 -0.071 1.826 -4.706 -0.604
C9 0.820 -0.543 0.817 0.440 -0.501 4.993
C10 0.021 -1.722 1.349 1.328 -5.101 -4.530
C11 0.371 -1.635 2.749 3.030 0.325 1.856
C12 0.639 -0.118 2.369 8.524 -2.505 1.080
H13 -1.047 2.072 -3.100 2.260 5.613 -5.952
H14 -1.276 1.871 -1.444 -0.303 -0.425 -1.285
H15 -0.530 -0.345 -3.429 -0.141 -3.631 -5.522
H16 0.956 -1.098 -1.578 -0.618 1.040 0.841
H17 -0.724 0.768 0.389 1.652 -0.717 -1.942
H18 2.249 1.376 -0.297 -0.177 0.557 -0.111
H19 1.836 -0.854 0.604 0.318 0.164 0.115
H20 0.282 -2.736 0.779 -0.529 1.687 1.189
H21 -0.950 -1.585 1.106 -3.427 0.602 -0.407
H22 1.342 -2.253 2.912 -1.114 1.497 -0.310
H23 -0.180 -1.927 3.657 -0.731 0.418 -0.937
H24 1.726 0.274 2.890 -2.862 -0.761 -1.373
H25 -0.026 0.534 2.689 -3.551 2.965 0.737